Computed bond dissociation enthalpies of FCN=CCc1ccccc1 (isolated molecules, 298.15 K, machine-learned potential, ±0.02 eV)

bond  radicals formed           bond dissociation enthalpy (eV)
C-H   FCN=CCc1cc[c]cc1 + [H]    4.898
C-H   FCN=CCc1[c]cccc1 + [H]    4.886
C-H   FCN=CCc1c[c]ccc1 + [H]    4.884
C-F   [F] + [CH2]N=CCc1ccccc1   4.548
C-H   FCN=[C]Cc1ccccc1 + [H]    4.349
C-C   [CH2]C=NCF + [c]1ccccc1   3.974
C-H   F[CH]N=CCc1ccccc1 + [H]   3.724
C-H   FCN=C[CH]c1ccccc1 + [H]   3.544
C-N   [CH2]F + [N]=CCc1ccccc1   3.512
C-C   [CH]=NCF + [CH2]c1ccccc1  3.506